# Electron affinities of radicals, computed (isolated molecules, 298.15 K, ±0.019 eV)

radical: anion, electron affinity (eV)
- C=C[CH]S(=O)(=O)O: C=C[CH-]S(=O)(=O)O, 2.268
- C=CCS([O])(=O)=O: C=CCS(=O)(=O)[O-], 4.577